**Computed bond dissociation enthalpies of O=CCSC(=O)CF (isolated molecules, 298.15 K, from a machine-learned potential, ±0.02 eV)**

bond: radicals formed | bond dissociation enthalpy (eV)
C-C: [CH]=O + [CH2]SC(=O)CF | 3.316
C-S: [CH2]C=O + O=C([S])CF | 3.016
C-S: O=CC[S] + O=[C]CF | 3.300
C-C: O=[C]SCC=O + [CH2]F | 3.560
C-F: [CH2]C(=O)SCC=O + [F] | 4.507
C-H: O=[C]CSC(=O)CF + [H] | 3.951
C-H: O=C[CH]SC(=O)CF + [H] | 3.747
C-H: O=CCSC(=O)[CH]F + [H] | 4.021